Conformers, calculated (isolated molecules, atoms numbered as in the SMILES, hydrogens last, ±0.004 eV)

C#C[C@]12CC[C@@H](C(=O)OC)C[C@]13SCC[C@H]3[C@H](Cl)CN[C@H]2NN

conformer: shape | ΔE (eV)
- 1: C5-C6-C7-O8 20°; C6-C7-O9-C10 -178°; N20-C21-N22-N23 -77°; C21-N22-N23-H46 89°; C2 on C3 equatorial; C21 on C3 axial; C7 on C6 equatorial; S13 on C12 axial; C16 on C12 equatorial | 0.000
- 2: C5-C6-C7-O8 10°; C6-C7-O9-C10 -178°; N20-C21-N22-N23 -71°; C21-N22-N23-H46 -83° | 0.020
- 3: C5-C6-C7-O8 1°; C6-C7-O9-C10 -180°; N20-C21-N22-N23 -72°; C21-N22-N23-H46 -84° | 0.020
- 4: C5-C6-C7-O8 112°; C6-C7-O9-C10 179°; N20-C21-N22-N23 -72°; C21-N22-N23-H46 -84° | 0.047

CN[C@]1(C(=O)OC)Cc2cc(C)[nH]c2C1

- 1: C1-N2-C3-C4 -54°; N2-C3-C4-O5 123°; C3-C4-O6-C7 179° | 0.000
- 2: C1-N2-C3-C4 -62°; N2-C3-C4-O5 -28°; C3-C4-O6-C7 174° | 0.019
- 3: C1-N2-C3-C4 175°; N2-C3-C4-O5 134°; C3-C4-O6-C7 -178° | 0.030
- 4: C1-N2-C3-C4 56°; N2-C3-C4-O5 -124°; C3-C4-O6-C7 -179° | 0.033
- 5: C1-N2-C3-C4 64°; N2-C3-C4-O5 38°; C3-C4-O6-C7 -177° | 0.034